Electron affinities of radicals (calculated, isolated molecules, 298.15 K, ±0.5 kcal/mol)

radical	anion	electron affinity (kcal/mol)
CS[N]C(=S)NC(=O)O	CS[N-]C(=S)NC(=O)O	78.3
CSNC(=S)[N]C(=O)O	CSNC(=S)[N-]C(=O)O	79.1
CSNC(=S)NC([O])=O	CSNC(=S)NC(=O)[O-]	92.7